Bond dissociation enthalpy by substituent, calculated (isolated molecules, 298.15 K, from a machine-learned potential, ±0.5 kcal/mol):

{"substituent": "isopropenyl", "molecule": "C=C(C)C(N)Cc1cccs1", "product": "C=C(C)C(N)[CH]c1cccs1 + [H]", "bond_dissociation_enthalpy_kcal_per_mol": 85.8}
{"substituent": "H", "molecule": "NCCc1cccs1", "product": "NC[CH]c1cccs1 + [H]", "bond_dissociation_enthalpy_kcal_per_mol": 86.1}
{"substituent": "mercapto", "molecule": "NC(S)Cc1cccs1", "product": "NC(S)[CH]c1cccs1 + [H]", "bond_dissociation_enthalpy_kcal_per_mol": 86.4}
{"substituent": "2-furyl", "molecule": "NC(Cc1cccs1)c1ccco1", "product": "NC([CH]c1cccs1)c1ccco1 + [H]", "bond_dissociation_enthalpy_kcal_per_mol": 87.2}
{"substituent": "hydroxy", "molecule": "NC(O)Cc1cccs1", "product": "NC(O)[CH]c1cccs1 + [H]", "bond_dissociation_enthalpy_kcal_per_mol": 87.9}
{"substituent": "trifluoromethoxy", "molecule": "NC(Cc1cccs1)OC(F)(F)F", "product": "NC([CH]c1cccs1)OC(F)(F)F + [H]", "bond_dissociation_enthalpy_kcal_per_mol": 87.9}
{"substituent": "4-chlorophenyl", "molecule": "NC(Cc1cccs1)c1ccc(Cl)cc1", "product": "NC([CH]c1cccs1)c1ccc(Cl)cc1 + [H]", "bond_dissociation_enthalpy_kcal_per_mol": 87.9}

{"substituent": "tert-butyl", "molecule": "CC(C)(C)CCCC[N+](=O)[O-]", "product": "CC(C)(C)C[CH]CC[N+](=O)[O-] + [H]", "bond_dissociation_enthalpy_kcal_per_mol": 98.0}
{"substituent": "mercapto", "molecule": "O=[N+]([O-])CCCCS", "product": "O=[N+]([O-])CC[CH]CS + [H]", "bond_dissociation_enthalpy_kcal_per_mol": 98.2}
{"substituent": "isopropyl", "molecule": "CC(C)CCCC[N+](=O)[O-]", "product": "CC(C)C[CH]CC[N+](=O)[O-] + [H]", "bond_dissociation_enthalpy_kcal_per_mol": 98.8}
{"substituent": "methoxy", "molecule": "COCCCC[N+](=O)[O-]", "product": "COC[CH]CC[N+](=O)[O-] + [H]", "bond_dissociation_enthalpy_kcal_per_mol": 99.7}
{"substituent": "methoxycarbonyl", "molecule": "COC(=O)CCCC[N+](=O)[O-]", "product": "COC(=O)C[CH]CC[N+](=O)[O-] + [H]", "bond_dissociation_enthalpy_kcal_per_mol": 99.8}
{"substituent": "methylperoxy", "molecule": "COOCCCC[N+](=O)[O-]", "product": "COOC[CH]CC[N+](=O)[O-] + [H]", "bond_dissociation_enthalpy_kcal_per_mol": 99.9}
{"substituent": "nitro", "molecule": "O=[N+]([O-])CCCC[N+](=O)[O-]", "product": "O=[N+]([O-])C[CH]CC[N+](=O)[O-] + [H]", "bond_dissociation_enthalpy_kcal_per_mol": 99.9}
{"substituent": "fluoro", "molecule": "O=[N+]([O-])CCCCF", "product": "O=[N+]([O-])CC[CH]CF + [H]", "bond_dissociation_enthalpy_kcal_per_mol": 100.2}